# Geometry and vibrations of CC(C)c1cccc(O)n1, C8H11NO (calculated, isolated molecules, Å, at the energy minimum)

Vibrational wavenumbers, cm⁻¹: 40, 120, 180, 216, 225, 259, 306, 326, 419, 456, 479, 520, 566, 595, 692, 719, 758, 819, 889, 894, 934, 966, 977, 1001, 1007, 1090, 1118, 1138, 1159, 1179, 1221, 1258, 1299, 1348, 1355, 1397, 1398, 1415, 1491, 1492, 1498, 1505, 1508, 1527, 1634, 1661, 3037, 3039, 3045, 3113, 3116, 3122, 3126, 3190, 3208, 3226, 3790
Zero-point energy: 4.840 eV
Entropy at 298.15 K (vibrations below 60 cm^-1 counted as 60): 396.4 J/(mol K)
Rotational constants (GHz): 2.241, 0.986, 0.801

21
CC(C)c1cccc(O)n1 C8H11NO
C 1.964 -1.294 0.244
N -0.569 0.114 0.905
H 1.270 -0.741 -1.708
H -0.537 -2.440 0.065
H 2.642 -0.448 0.349
H -0.891 -1.983 -1.602
C -0.088 -2.189 -0.895
C 0.058 0.224 -0.280
H 0.472 -3.053 -1.252
H -0.816 3.378 -1.124
H 2.538 -2.156 -0.096
H -1.671 0.124 2.843
H 0.506 1.442 -1.985
C -0.008 1.384 -1.037
C -0.747 2.464 -0.552
O -1.878 1.014 2.539
C -1.392 2.358 0.664
C 0.835 -0.984 -0.736
C -1.260 1.148 1.346
H -1.977 3.159 1.087
H 1.549 -1.522 1.225